## Conformers of CS[C@@]12CCCO[C@@H]1C[C@H](Cl)CCC2 (calculated, isolated molecules, atoms numbered as in the SMILES, hydrogens last, machine-learned potential, ±0.1 kcal/mol)

| conformer | shape | relative energy (kcal/mol) |
| --- | --- | --- |
| 1 | C1-S2-C3-C4 50°; S2 on C3 axial; C14 on C3 equatorial; C9 on C8 axial | 0.00 |
| 2 | C1-S2-C3-C4 66°; S2 on C3 equatorial; C14 on C3 axial; C9 on C8 equatorial | 0.38 |
| 3 | C1-S2-C3-C4 -65°; S2 on C3 equatorial; C14 on C3 axial; C9 on C8 equatorial | 0.57 |
| 4 | C1-S2-C3-C4 -92°; S2 on C3 axial; C14 on C3 equatorial; C9 on C8 axial | 0.72 |
| 5 | C1-S2-C3-C4 172°; S2 on C3 axial; C14 on C3 equatorial; C9 on C8 axial | 1.88 |